## Conformers (calculated, isolated molecules, atoms numbered as in the SMILES, hydrogens last, machine-learned potential, ±0.4 kJ/mol)

### CNc1c(NCc2ccccc2)cccc1C(F)F

{"conformer": "1", "shape": "C1-N2-C3-C4 -82°; C3-C4-N5-C6 -161°; C4-N5-C6-C7 -81°; N5-C6-C7-C8 158°; C15-C16-C17-F18 -115°", "relative_energy_kj_per_mol": 0.00}
{"conformer": "2", "shape": "C1-N2-C3-C4 -82°; C3-C4-N5-C6 -160°; C4-N5-C6-C7 59°; N5-C6-C7-C8 26°; C15-C16-C17-F18 -115°", "relative_energy_kj_per_mol": 0.90}
{"conformer": "3", "shape": "C1-N2-C3-C4 -80°; C3-C4-N5-C6 -163°; C4-N5-C6-C7 174°; N5-C6-C7-C8 -117°; C15-C16-C17-F18 -114°", "relative_energy_kj_per_mol": 1.66}
{"conformer": "4", "shape": "C1-N2-C3-C4 -79°; C3-C4-N5-C6 -161°; C4-N5-C6-C7 172°; N5-C6-C7-C8 78°; C15-C16-C17-F18 1°", "relative_energy_kj_per_mol": 5.78}
{"conformer": "5", "shape": "C1-N2-C3-C4 -89°; C3-C4-N5-C6 134°; C4-N5-C6-C7 -73°; N5-C6-C7-C8 -93°; C15-C16-C17-F18 -113°", "relative_energy_kj_per_mol": 6.69}

### CC(=O)OC[C@H](CO)c1ccc([N+](=O)[O-])cc1

{"conformer": "1", "shape": "C1-C2-O4-C5 -178°; C2-O4-C5-C6 -97°; O4-C5-C6-C7 62°; C5-C6-C7-O8 60°; C6-C7-O8-H26 -79°; hydrogen bond O8-H···O3 1.94 Å", "relative_energy_kj_per_mol": 0.00}
{"conformer": "2", "shape": "C1-C2-O4-C5 -179°; C2-O4-C5-C6 -81°; O4-C5-C6-C7 -58°; C5-C6-C7-O8 -55°; C6-C7-O8-H26 179°", "relative_energy_kj_per_mol": 10.31}
{"conformer": "3", "shape": "C1-C2-O4-C5 179°; C2-O4-C5-C6 -121°; O4-C5-C6-C7 -177°; C5-C6-C7-O8 -62°; C6-C7-O8-H26 -69°", "relative_energy_kj_per_mol": 10.43}
{"conformer": "4", "shape": "C1-C2-O4-C5 178°; C2-O4-C5-C6 102°; O4-C5-C6-C7 -85°; C5-C6-C7-O8 64°; C6-C7-O8-H26 -80°; hydrogen bond O8-H···O3 1.96 Å", "relative_energy_kj_per_mol": 10.73}
{"conformer": "5", "shape": "C1-C2-O4-C5 177°; C2-O4-C5-C6 -113°; O4-C5-C6-C7 -178°; C5-C6-C7-O8 60°; C6-C7-O8-H26 178°", "relative_energy_kj_per_mol": 11.01}

### CNc1nocc1C(=O)OCCO

{"conformer": "1", "shape": "C1-N2-C3-N4 11°; C6-C7-C8-O9 -175°; C7-C8-O10-C11 -174°; C8-O10-C11-C12 -74°; O10-C11-C12-O13 93°; hydrogen bond N2-H···O9 2.23 Å; hydrogen bond O13-H···O9 1.93 Å", "relative_energy_kj_per_mol": 0.00}
{"conformer": "2", "shape": "C1-N2-C3-N4 -13°; C6-C7-C8-O9 174°; C7-C8-O10-C11 179°; C8-O10-C11-C12 179°; O10-C11-C12-O13 -64°; hydrogen bond N2-H···O9 2.21 Å", "relative_energy_kj_per_mol": 1.18}
{"conformer": "3", "shape": "C1-N2-C3-N4 -13°; C6-C7-C8-O9 176°; C7-C8-O10-C11 -179°; C8-O10-C11-C12 -89°; O10-C11-C12-O13 60°; hydrogen bond N2-H···O9 2.21 Å; hydrogen bond O13-H···O9 2.10 Å", "relative_energy_kj_per_mol": 1.35}
{"conformer": "4", "shape": "C1-N2-C3-N4 13°; C6-C7-C8-O9 -174°; C7-C8-O10-C11 -179°; C8-O10-C11-C12 -86°; O10-C11-C12-O13 -62°; hydrogen bond N2-H···O9 2.22 Å", "relative_energy_kj_per_mol": 1.74}
{"conformer": "5", "shape": "C1-N2-C3-N4 13°; C6-C7-C8-O9 -176°; C7-C8-O10-C11 -180°; C8-O10-C11-C12 -82°; O10-C11-C12-O13 -66°; hydrogen bond N2-H···O9 2.22 Å", "relative_energy_kj_per_mol": 5.79}